Relaxed molecules: calculated positions (Å); atoms in the order of the SMILES, hydrogens last

**CC(=O)O/C=N/CCCl**

Bonds of each atom but hydrogen, with their lengths:
C1: C2 1.494, H10 1.086, H11 1.088, H12 1.083
C2: C1 1.494, O3 1.198, O4 1.371
O3: C2 1.198
O4: C2 1.371, C5 1.370
C5: O4 1.370, N6 1.254, H13 1.087
N6: C5 1.254, C7 1.448
C7: N6 1.448, C8 1.513, H14 1.091, H15 1.095
C8: C7 1.513, Cl9 1.786, H16 1.085, H17 1.086
Cl9: C8 1.786

Double bonds: C2=O3, C5=N6

C5=N6 E: O4 and C7 on opposite sides

C1: at (-0.858, -3.446, 0.556)
C2: at (-0.322, -2.121, 0.992)
O3: at (0.319, -1.901, 1.980)
O4: at (-0.665, -1.158, 0.078)
C5: at (-0.201, 0.111, 0.303)
N6: at (-0.558, 1.016, -0.489)
C7: at (-0.006, 2.330, -0.232)
C8: at (0.946, 2.728, -1.338)
Cl9: at (2.435, 1.743, -1.286)
H10: at (-1.925, -3.367, 0.367)
H11: at (-0.379, -3.734, -0.378)
H12: at (-0.658, -4.185, 1.322)
H13: at (0.449, 0.210, 1.168)
H14: at (-0.829, 3.046, -0.234)
H15: at (0.506, 2.399, 0.733)
H16: at (1.251, 3.764, -1.233)
H17: at (0.495, 2.567, -2.313)

**Oc1cc(-c2ccc(F)cc2)n[nH]1**

Bonds of each atom but hydrogen, with their lengths:
O1: C2 1.348, H14 0.960
C2: O1 1.348, C3 1.373, N13 1.343
C3: C2 1.373, C4 1.420, H15 1.075
C4: C3 1.420, C5 1.468, N12 1.329
C5: C4 1.468, C6 1.398, C11 1.395
C6: C5 1.398, C7 1.387, H16 1.080
C7: C6 1.387, C8 1.383, H17 1.080
C8: C7 1.383, F9 1.344, C10 1.381
F9: C8 1.344
C10: C8 1.381, C11 1.391, H18 1.078
C11: C5 1.395, C10 1.391, H19 1.081
N12: C4 1.329, N13 1.354
N13: C2 1.343, N12 1.354, H20 1.003

Aromatic bonds: C2:C3, C2:N13, C3:C4, C4:N12, C5:C6, C5:C11, C6:C7, C7:C8, C8:C10, C10:C11, N12:N13

O1: at (3.609, -2.176, -1.262)
C2: at (2.625, -1.466, -0.674)
C3: at (1.356, -1.100, -1.049)
C4: at (0.877, -0.353, 0.059)
C5: at (-0.433, 0.290, 0.215)
C6: at (-0.739, 0.994, 1.383)
C7: at (-1.972, 1.609, 1.539)
C8: at (-2.898, 1.511, 0.516)
F9: at (-4.095, 2.105, 0.663)
C10: at (-2.634, 0.824, -0.653)
C11: at (-1.392, 0.214, -0.795)
N12: at (1.783, -0.276, 1.028)
N13: at (2.846, -0.967, 0.553)
H14: at (3.301, -2.476, -2.120)
H15: at (0.861, -1.333, -1.974)
H16: at (0.003, 1.055, 2.166)
H17: at (-2.222, 2.157, 2.435)
H18: at (-3.383, 0.770, -1.427)
H19: at (-1.176, -0.326, -1.706)
H20: at (3.681, -1.054, 1.101)

**C/C(=C/C(F)F)CF**

Bonds of each atom but hydrogen, with their lengths:
C1: C2 1.498, H9 1.092, H10 1.090, H11 1.087
C2: C1 1.498, C3 1.335, C7 1.498
C3: C2 1.335, C4 1.487, H12 1.083
C4: C3 1.487, F5 1.365, F6 1.360, H13 1.086
F5: C4 1.365
F6: C4 1.360
C7: C2 1.498, F8 1.390, H14 1.087, H15 1.091
F8: C7 1.390

Double bond: C2=C3

C2=C3 Z: C7 and C4 on the same side

C1: at (1.802, 0.700, 0.227)
C2: at (0.417, 0.135, 0.148)
C3: at (-0.269, 0.116, -0.997)
C4: at (-1.638, -0.433, -1.189)
F5: at (-2.557, 0.576, -1.224)
F6: at (-1.702, -1.053, -2.398)
C7: at (-0.137, -0.350, 1.452)
F8: at (0.745, -1.258, 2.025)
H9: at (1.837, 1.518, 0.949)
H10: at (2.501, -0.062, 0.571)
H11: at (2.131, 1.072, -0.740)
H12: at (0.165, 0.537, -1.896)
H13: at (-1.960, -1.146, -0.436)
H14: at (-1.102, -0.841, 1.360)
H15: at (-0.232, 0.486, 2.147)